**Conformers, calculated (isolated molecules, atoms numbered as in the SMILES, hydrogens last, ±0.4 kJ/mol)**

**O=C(O)/C=C/NC[C@H]1C[C@@H](/C=N\O)CCN1C(=O)c1ccccn1**

conformer,shape,energy above the lowest (kJ/mol)
1,O1-C2-O3-H25 0°; O1-C2-C4-C5 -180°; C4-C5-N6-C7 1°; C5-N6-C7-C8 177°; N6-C7-C8-C9 170°; hydrogen bond N6-H···O18 2.00 Å,0.0
2,O1-C2-O3-H25 0°; O1-C2-C4-C5 0°; C4-C5-N6-C7 -178°; C5-N6-C7-C8 164°; N6-C7-C8-C9 176°; hydrogen bond N6-H···O18 1.99 Å,1.4
3,O1-C2-O3-H25 0°; O1-C2-C4-C5 0°; C4-C5-N6-C7 -11°; C5-N6-C7-C8 -79°; N6-C7-C8-C9 129°; hydrogen bond N6-H···O18 2.14 Å,11.1
4,O1-C2-O3-H25 0°; O1-C2-C4-C5 1°; C4-C5-N6-C7 -8°; C5-N6-C7-C8 145°; N6-C7-C8-C9 -36°; hydrogen bond N6-H···O18 1.95 Å,12.2
5,O1-C2-O3-H25 0°; O1-C2-C4-C5 1°; C4-C5-N6-C7 167°; C5-N6-C7-C8 -85°; N6-C7-C8-C9 65°,13.7

**O=C(O)/C=C\NC[C@H]1C[C@H](/C=N\O)CCN1C(=O)c1ccccn1**

conformer,shape,energy above the lowest (kJ/mol)
1,O1-C2-O3-H25 0°; O1-C2-C4-C5 0°; C4-C5-N6-C7 172°; C5-N6-C7-C8 -97°; N6-C7-C8-C9 91°; hydrogen bond N6-H···O1 1.97 Å,0.0
2,O1-C2-O3-H25 -3°; O1-C2-C4-C5 169°; C4-C5-N6-C7 -160°; C5-N6-C7-C8 116°; N6-C7-C8-C9 -168°,4.1
3,O1-C2-O3-H25 0°; O1-C2-C4-C5 -1°; C4-C5-N6-C7 -168°; C5-N6-C7-C8 77°; N6-C7-C8-C9 62°; hydrogen bond N6-H···O1 1.94 Å,11.6
4,O1-C2-O3-H25 0°; O1-C2-C4-C5 1°; C4-C5-N6-C7 160°; C5-N6-C7-C8 -84°; N6-C7-C8-C9 -65°; hydrogen bond N6-H···O1 1.94 Å,16.5
5,O1-C2-O3-H25 -1°; O1-C2-C4-C5 180°; C4-C5-N6-C7 -164°; C5-N6-C7-C8 76°; N6-C7-C8-C9 63°,20.7

**C/N=C(\O)Cc1ccc([N+](=O)[O-])cc1**

conformer,shape,energy above the lowest (kJ/mol)
1,N2-C3-O4-H18 -2°; N2-C3-C5-C6 105°; C3-C5-C6-C7 104°; C8-C9-N10-O11 -1°,0.0
2,N2-C3-O4-H18 2°; N2-C3-C5-C6 -106°; C3-C5-C6-C7 -93°; C8-C9-N10-O11 1°,0.1
3,N2-C3-O4-H18 -170°; N2-C3-C5-C6 126°; C3-C5-C6-C7 -67°; C8-C9-N10-O11 180°,3.8

**O=C(Cc1ccnc2cn[nH]c12)c1ncc[nH]1**

conformer,shape,energy above the lowest (kJ/mol)
1,O1-C2-C3-C4 89°; C2-C3-C4-C5 -94°; O1-C2-C13-N14 179°; hydrogen bond N11-H···N14 2.08 Å,0.0
2,O1-C2-C3-C4 -83°; C2-C3-C4-C5 -119°; O1-C2-C13-N14 -178°; hydrogen bond N11-H···O1 2.21 Å,5.2